Calculated bond lengths and angles (isolated molecules, atoms numbered as in the SMILES, hydrogens last)

C=CCCC[C@H](Cl)CN

| bond | length (Å) |
| --- | --- |
| C1=C2 | 1.332 |
| C2-C3 | 1.496 |
| C3-C4 | 1.531 |
| C4-C5 | 1.524 |
| C5-C6 | 1.516 |
| C6-Cl7 | 1.810 |
| C6-C8 | 1.518 |
| C8-N9 | 1.456 |

| angle | value (degrees) |
| --- | --- |
| C1-C2-C3 | 124.9 |
| C2-C3-C4 | 112.7 |
| C3-C4-C5 | 114.3 |
| C4-C5-C6 | 114.9 |
| C5-C6-Cl7 | 110.3 |
| C5-C6-C8 | 113.6 |
| Cl7-C6-C8 | 108.5 |
| C6-C8-N9 | 111.5 |

NN[C@H]1CNC[C@H]2[C@@H]([N+](=O)[O-])N[C@H]3C[C@@H](C(N)=O)C[C@H]3[C@@]2(F)C1

| bond | length (Å) |
| --- | --- |
| N1-N2 | 1.424 |
| N2-C3 | 1.463 |
| C3-C4 | 1.528 |
| C4-N5 | 1.454 |
| N5-C6 | 1.460 |
| C6-C7 | 1.534 |
| C7-C8 | 1.522 |
| C8-N9 | 1.511 |
| N9=O10 | 1.221 |
| N9-O11 | 1.218 |
| C8-N12 | 1.433 |
| N12-C13 | 1.460 |
| C13-C14 | 1.519 |
| C14-C15 | 1.538 |
| C15-C16 | 1.529 |
| C16-N17 | 1.360 |
| C16=O18 | 1.216 |
| C15-C19 | 1.538 |
| C19-C20 | 1.549 |
| C20-C21 | 1.533 |
| C21-F22 | 1.420 |
| C21-C23 | 1.523 |
| C23-C3 | 1.526 |
| C21-C7 | 1.534 |
| C20-C13 | 1.532 |

| angle | value (degrees) |
| --- | --- |
| N1-N2-C3 | 114.6 |
| N2-C3-C4 | 108.2 |
| N2-C3-C23 | 106.9 |
| C4-C3-C23 | 111.7 |
| C3-C4-N5 | 113.2 |
| C4-N5-C6 | 114.7 |
| N5-C6-C7 | 109.1 |
| C6-C7-C8 | 114.2 |
| C6-C7-C21 | 114.9 |
| C8-C7-C21 | 107.4 |
| C7-C8-N9 | 110.8 |
| C7-C8-N12 | 110.8 |
| N9-C8-N12 | 109.6 |
| C8-N9-O10 | 118.1 |

NN[C@H]1CNC[C@@H]2[C@H]([N+](=O)[O-])N[C@H]3C[C@@H](C(N)=O)C[C@H]3[C@]2(F)C1

| bond | length (Å) |
| --- | --- |
| N1-N2 | 1.430 |
| N2-C3 | 1.463 |
| C3-C4 | 1.531 |
| C4-N5 | 1.458 |
| N5-C6 | 1.460 |
| C6-C7 | 1.528 |
| C7-C8 | 1.526 |
| C8-N9 | 1.517 |
| N9=O10 | 1.220 |
| N9-O11 | 1.220 |
| C8-N12 | 1.434 |
| N12-C13 | 1.455 |
| C13-C14 | 1.531 |
| C14-C15 | 1.535 |
| C15-C16 | 1.516 |
| C16-N17 | 1.361 |
| C16=O18 | 1.215 |
| C15-C19 | 1.539 |
| C19-C20 | 1.546 |
| C20-C21 | 1.529 |
| C21-F22 | 1.417 |
| C21-C23 | 1.520 |
| C23-C3 | 1.529 |
| C21-C7 | 1.533 |
| C20-C13 | 1.542 |

| angle | value (degrees) |
| --- | --- |
| N1-N2-C3 | 111.2 |
| N2-C3-C4 | 113.3 |
| N2-C3-C23 | 104.4 |
| C4-C3-C23 | 115.0 |
| C3-C4-N5 | 112.4 |
| C4-N5-C6 | 112.5 |
| N5-C6-C7 | 112.9 |
| C6-C7-C8 | 111.4 |
| C6-C7-C21 | 115.9 |
| C8-C7-C21 | 106.2 |
| C7-C8-N9 | 111.0 |
| C7-C8-N12 | 110.5 |
| N9-C8-N12 | 108.4 |
| C8-N9-O10 | 118.0 |

CC(=O)Oc1cc2ccc(F)cc2o1

| bond | length (Å) |
| --- | --- |
| C1-C2 | 1.495 |
| C2=O3 | 1.195 |
| C2-O4 | 1.371 |
| O4-C5 | 1.352 |
| C5:C6 | 1.351 |
| C6:C7 | 1.445 |
| C7:C8 | 1.395 |
| C8:C9 | 1.388 |
| C9:C10 | 1.393 |
| C10-F11 | 1.345 |
| C10:C12 | 1.383 |
| C12:C13 | 1.383 |
| C13:O14 | 1.366 |
| O14:C5 | 1.361 |
| C13:C7 | 1.396 |

| angle | value (degrees) |
| --- | --- |
| C1-C2-O3 | 126.9 |
| C1-C2-O4 | 109.4 |
| O3-C2-O4 | 123.7 |
| C2-O4-C5 | 119.9 |
| O4-C5-C6 | 136.4 |
| O4-C5-O14 | 109.8 |
| C6-C5-O14 | 113.9 |
| C5-C6-C7 | 104.5 |
| C6-C7-C8 | 135.2 |
| C6-C7-C13 | 106.0 |
| C8-C7-C13 | 118.7 |
| C7-C8-C9 | 118.7 |
| C8-C9-C10 | 119.8 |
| C9-C10-F11 | 118.1 |